Conformers (computed, isolated molecules, atoms numbered as in the SMILES, hydrogens last, ±0.4 kJ/mol)

CS[C@H]1CCC[C@H]1S(=O)(=O)N[C@@H]1COCN1

conformer: shape | relative energy (kJ/mol)
- 1: C1-S2-C3-C4 159°; C6-C7-S8-O9 -43°; C7-S8-N11-C12 -132°; S8-N11-C12-C13 -87° | 0.00
- 2: C1-S2-C3-C4 86°; C6-C7-S8-O9 166°; C7-S8-N11-C12 -89°; S8-N11-C12-C13 -79° | 0.89
- 3: C1-S2-C3-C4 75°; C6-C7-S8-O9 51°; C7-S8-N11-C12 137°; S8-N11-C12-C13 -76° | 1.79
- 4: C1-S2-C3-C4 172°; C6-C7-S8-O9 -34°; C7-S8-N11-C12 -134°; S8-N11-C12-C13 -88° | 2.72
- 5: C1-S2-C3-C4 138°; C6-C7-S8-O9 -70°; C7-S8-N11-C12 -91°; S8-N11-C12-C13 -75° | 6.67

CS[C@H]1CCC[C@@H]1S(=O)(=O)N[C@H]1COCN1

- 1: C1-S2-C3-C4 175°; C6-C7-S8-O9 47°; C7-S8-N11-C12 105°; S8-N11-C12-C13 143° | 0.00
- 2: C1-S2-C3-C4 75°; C6-C7-S8-O9 65°; C7-S8-N11-C12 -99°; S8-N11-C12-C13 85° | 0.13
- 3: C1-S2-C3-C4 169°; C6-C7-S8-O9 -174°; C7-S8-N11-C12 102°; S8-N11-C12-C13 85° | 5.66
- 4: C1-S2-C3-C4 169°; C6-C7-S8-O9 -68°; C7-S8-N11-C12 111°; S8-N11-C12-C13 86° | 6.04

C1C[C@H]2C[C@H]3CCOCC[C@H]3CC[C@H]2CN1

- 1: C4 on C3 equatorial; C13 on C14 axial | 0.00
- 2: C4 on C3 equatorial; C13 on C14 axial | 2.71
- 3: differs in other angles | 6.74
- 4: differs in other angles | 13.76